Geometry (calculated, gas phase, Å, at the energy minimum)

33
C10H17ClO4S
O -2.3150 -1.8673 0.0152
O 0.1242 2.8510 0.0793
H -1.2425 -2.4125 -1.5862
H -2.5419 3.0298 0.6066
C 0.1664 -1.7767 -0.0784
C 0.5214 -0.2117 -2.5699
O 1.7960 -0.3687 -1.9078
H 2.6264 -1.1933 0.6428
H -2.3761 1.3572 -0.0034
Cl -0.8909 -0.3751 2.4075
H -2.7290 1.6484 1.7289
C 1.6231 0.4701 1.6667
H 1.7065 -0.0836 2.5966
H 0.4064 -2.0675 0.9434
H 1.5881 1.3028 -0.7430
H -0.6474 1.2801 -1.5169
O -0.3248 2.6866 2.5030
C -2.2221 2.0177 0.8452
S -0.4934 2.1669 1.1809
C 2.4914 -0.1193 0.5301
C 0.1309 0.4498 1.1739
H 0.6079 0.5485 -3.3456
C 1.6072 0.2122 -0.6422
H 3.4692 0.3533 0.4860
H -1.4889 -0.2735 -1.6574
C -1.1330 -2.4544 -0.5036
H 0.2813 -1.1653 -3.0389
H 1.9112 1.4991 1.8802
C -0.5256 0.2008 -1.4968
H -1.0751 -3.5119 -0.2303
C 0.1998 -0.2363 -0.2186
H 0.9552 -2.1877 -0.7115
H -2.2070 -1.7693 0.9639
SMILES: CS(=O)(=O)[C@]1(Cl)CC[C@H]2OCC[C@@]21CCO